Conformers of CC[C@@H]1c2ccc(C)cc2[C@H]1CNC (calculated, isolated molecules, atoms numbered as in the SMILES, hydrogens last, ±0.4 kJ/mol)

conformer: shape | ΔE (kJ/mol)
1: C1-C2-C3-C4 -71°; C10-C11-C12-N13 50°; C11-C12-N13-C14 -175° | 0.00
2: C1-C2-C3-C4 -71°; C10-C11-C12-N13 171°; C11-C12-N13-C14 -177° | 1.12
3: C1-C2-C3-C4 171°; C10-C11-C12-N13 -72°; C11-C12-N13-C14 180° | 1.64
4: C1-C2-C3-C4 172°; C10-C11-C12-N13 170°; C11-C12-N13-C14 -180° | 1.68
5: C1-C2-C3-C4 44°; C10-C11-C12-N13 49°; C11-C12-N13-C14 -177° | 3.65